Computed conformers (isolated molecules, atoms numbered as in the SMILES, hydrogens last, ±0.004 eV)

C[C@@H]1CC[C@@H]2C[C@@H](C(F)(F)F)S[C@H](Oc3nc[nH]n3)C[C@H]21

| conformer | shape | ΔE (eV) |
| --- | --- | --- |
| 1 | C6-C7-C8-F9 69°; S12-C13-O14-C15 65°; C13-O14-C15-N16 34° | 0.000 |
| 2 | C6-C7-C8-F9 -50°; S12-C13-O14-C15 72°; C13-O14-C15-N16 -164° | 0.017 |
| 3 | C6-C7-C8-F9 -170°; S12-C13-O14-C15 152°; C13-O14-C15-N16 176° | 0.086 |
| 4 | C6-C7-C8-F9 69°; S12-C13-O14-C15 153°; C13-O14-C15-N16 -7° | 0.091 |

C[C@@H]1CC[C@@H]2C[C@H](C(F)(F)F)S[C@H](Oc3nc[nH]n3)C[C@@H]21

| conformer | shape | ΔE (eV) |
| --- | --- | --- |
| 1 | C6-C7-C8-F9 -65°; S12-C13-O14-C15 70°; C13-O14-C15-N16 -174° | 0.000 |
| 2 | C6-C7-C8-F9 54°; S12-C13-O14-C15 67°; C13-O14-C15-N16 18° | 0.001 |
| 3 | C6-C7-C8-F9 -66°; S12-C13-O14-C15 147°; C13-O14-C15-N16 -179° | 0.077 |

C[C@@H]1CC[C@H]2C[C@@H](C(F)(F)F)S[C@H](Oc3nc[nH]n3)C[C@@H]21

| conformer | shape | ΔE (eV) |
| --- | --- | --- |
| 1 | C6-C7-C8-F9 -57°; S12-C13-O14-C15 71°; C13-O14-C15-N16 -171° | 0.000 |
| 2 | C6-C7-C8-F9 -174°; S12-C13-O14-C15 65°; C13-O14-C15-N16 44° | 0.004 |
| 3 | C6-C7-C8-F9 -174°; S12-C13-O14-C15 69°; C13-O14-C15-N16 -156° | 0.030 |
| 4 | C6-C7-C8-F9 -177°; S12-C13-O14-C15 -56°; C13-O14-C15-N16 -26° | 0.056 |

[SiH3]C/C=C/C1CC1

| conformer | shape | ΔE (eV) |
| --- | --- | --- |
| 1 | Si1-C2-C3-C4 107°; C3-C4-C5-C6 22° | 0.000 |
| 2 | Si1-C2-C3-C4 -107°; C3-C4-C5-C6 24° | 0.005 |
| 3 | Si1-C2-C3-C4 102°; C3-C4-C5-C6 -22° | 0.037 |
| 4 | Si1-C2-C3-C4 -29°; C3-C4-C5-C6 -98° | 0.076 |
| 5 | Si1-C2-C3-C4 0°; C3-C4-C5-C6 -35° | 0.096 |

[SiH3]C/C=C\C1CC1

| conformer | shape | ΔE (eV) |
| --- | --- | --- |
| 1 | Si1-C2-C3-C4 89°; C3-C4-C5-C6 144° | 0.000 |
| 2 | Si1-C2-C3-C4 -97°; C3-C4-C5-C6 -138° | 0.064 |
| 3 | Si1-C2-C3-C4 104°; C3-C4-C5-C6 41° | 0.153 |

C=C(C)[C@@H](c1ccccc1)c1ccncc1

| conformer | shape | ΔE (eV) |
| --- | --- | --- |
| 1 | C1-C2-C4-C5 -116°; C2-C4-C5-C6 35°; C2-C4-C11-C12 83° | 0.000 |
| 2 | C1-C2-C4-C5 -13°; C2-C4-C5-C6 -87°; C2-C4-C11-C12 149° | 0.007 |
| 3 | C1-C2-C4-C5 -10°; C2-C4-C5-C6 -96°; C2-C4-C11-C12 150° | 0.011 |
| 4 | C1-C2-C4-C5 110°; C2-C4-C5-C6 -17°; C2-C4-C11-C12 90° | 0.044 |